# Tautomers (computed, gas phase, 298.15 K, machine-learned potential, ±0.02 eV)

tautomer A,tautomer B,ΔH (A to B) (eV),ΔG (A to B) (eV),B at equilibrium (%)
C=Cc1cc(S)cc(C(C)=O)n1,C=CC1=NC(C(C)=O)=CC(=S)C1,1.048,1.045,<1
C=Cc1cc(S)cc(C(C)=O)n1,C=Cc1cc(S)cc(C(=C)O)n1,0.371,0.401,<1
C=Cc1cc(S)cc(C(C)=O)n1,C=Cc1cc(=S)cc(C(=C)O)[nH]1,0.782,0.813,<1
C=Cc1cc(S)cc(C(C)=O)n1,C=CC1=NC(C(=C)O)=CC(=S)C1,1.378,1.404,<1